## Computed bonds broken and formed (isolated molecules, 298.15 K, bond dissociation enthalpies in kcal/mol, ±0.5 kcal/mol)

C#CCC(C)COC + chloromethane (CCl) → COCC(C)C + chloromethylacetylene (C#CCCl)
Broken: C-C in C#CCC(C)COC 79.2, C-Cl in chloromethane (CCl) 83.6
Formed: C-C in COCC(C)C 89.5, C-Cl in chloromethylacetylene (C#CCCl) 69.6
ΔH = 162.8 - 159.1 = 3.7 kcal/mol